# Calculated tautomers (gas phase, 298.15 K, machine-learned potential, ±2 kJ/mol)

tautomer A,tautomer B,ΔH (A to B) (kJ/mol),ΔG (A to B) (kJ/mol),B at equilibrium (%)
O=CC(O)=C1CO1,O=CC(=O)C1CO1,-31.3,-33.9,>99
C#CCc1cc(=O)[nH]c(O)n1,C#CCc1cc(=O)[nH]c(=O)[nH]1,-39.4,-40.1,>99
C#CCc1cc(O)[nH]c(=O)n1,C#CCc1cc(=O)[nH]c(=O)[nH]1,-79.0,-78.7,>99
C#CCc1cc(O)nc(O)n1,C#CCc1cc(=O)[nH]c(=O)[nH]1,-41.9,-43.4,>99
CC(O)=Nc1cc(=O)[nH]c(O)n1,CC(=O)Nc1cc(=O)[nH]c(=O)[nH]1,-73.7,-77.1,>99
CC(=O)Nc1cc(O)[nH]c(=O)n1,CC(=O)Nc1cc(=O)[nH]c(=O)[nH]1,-58.4,-58.1,>99
CC(O)=Nc1cc(=O)[nH]c(=O)[nH]1,CC(=O)Nc1cc(=O)[nH]c(=O)[nH]1,-42.7,-44.6,>99
CC(=O)NC1=NC(O)=NC(=O)C1,CC(=O)Nc1cc(=O)[nH]c(=O)[nH]1,-101.3,-99.7,>99
C=C(O)c1cc(O)[nH]c(=O)n1,CC(=O)c1cc(=O)[nH]c(=O)[nH]1,-111.8,-114.4,>99
C=C(O)c1cc(=O)nc(O)[nH]1,CC(=O)c1cc(=O)[nH]c(=O)[nH]1,-123.1,-124.3,>99
CC(=O)c1cc(=O)[nH]c(O)n1,CC(=O)c1cc(=O)[nH]c(=O)[nH]1,-51.9,-52.2,>99
C=C(O)c1cc(=O)[nH]c(O)n1,CC(=O)c1cc(=O)[nH]c(=O)[nH]1,-87.1,-90.1,>99